Enthalpies of homolysis (computed, gas phase, 298.15 K, ±0.5 kcal/mol)

CP(C)C=CC=CO:

bond	radicals formed	enthalpy of homolysis (kcal/mol)
C-P	[CH3] (methyl radical) + C[P]C=CC=CO	68.1
C-P	C[P]C + [CH]=CC=CO	86.0
C-C	[CH]=CP(C)C + [CH]=CO	116.9
C-O	[CH]=CC=CP(C)C + [OH] (hydroxyl radical)	110.5
C-H	[CH2]P(C)C=CC=CO + [H] (hydrogen atom)	97.6
C-H	CP(C)[C]=CC=CO + [H] (hydrogen atom)	102.6
C-H	CP(C)C=[C]C=CO + [H] (hydrogen atom)	98.0
C-H	CP(C)C=C[C]=CO + [H] (hydrogen atom)	104.1
C-H	CP(C)C=CC=[C]O + [H] (hydrogen atom)	110.2
O-H	CP(C)C=CC=C[O] + [H] (hydrogen atom)	74.6

CP(C)C=CC=CS:

bond	radicals formed	enthalpy of homolysis (kcal/mol)
C-P	[CH3] (methyl radical) + C[P]C=CC=CS	67.5
C-P	C[P]C + [CH]=CC=CS	85.9
C-C	[CH]=CP(C)C + [CH]=CS	116.0
C-S	[CH]=CC=CP(C)C + [SH] (sulfanyl radical)	88.0
C-H	[CH2]P(C)C=CC=CS + [H] (hydrogen atom)	97.7
C-H	CP(C)[C]=CC=CS + [H] (hydrogen atom)	102.5
C-H	CP(C)C=[C]C=CS + [H] (hydrogen atom)	95.9
C-H	CP(C)C=C[C]=CS + [H] (hydrogen atom)	101.6
C-H	CP(C)C=CC=[C]S + [H] (hydrogen atom)	105.6
S-H	CP(C)C=CC=C[S] + [H] (hydrogen atom)	76.2